**Computed reaction energies (isolated molecules, 298.15 K, ±0.6 kcal/mol)**

reaction	type	reaction enthalpy (kcal/mol)
NC(=O)COC(=O)NCBr + C → CC(N)=O + COC(=O)NCBr	exchange of groups with methane	3.5
NC(=O)COC(=O)NCBr + ClCl → NC(=O)C(Cl)OC(=O)NCBr + Cl	chlorination of a saturated carbon	-25.6
NC(=O)COC(=O)NCBr + ClCl → NC(=O)COC(=O)NC(Cl)Br + Cl	chlorination of a saturated carbon	-23.6
NC(=O)COC(=O)NCBr + C → CCOC(=O)NCBr + NC=O	exchange of groups with methane	6.3
CC(=O)Nc1csc(S)n1 + O → CC(=O)O + Nc1csc(S)n1	hydrolysis of the C(=O)-N bond	3.8
CC(=O)Nc1csc(S)n1 + ClCl → O=C(CCl)Nc1csc(S)n1 + Cl	chlorination of a saturated carbon	-26.4
CC(=O)Nc1csc(S)n1 + C → CC + O=CNc1csc(S)n1	exchange of groups with methane	9.0
CC(=O)Nc1csc(S)n1 + O[N+](=O)[O-] → CC(=O)Nc1nc(S)sc1[N+](=O)[O-] + O	nitration of the aromatic ring with nitric acid	-23.4
NCC(C=O)C[SiH3] + O → NCC(C[SiH3])C(O)O	hydration of the carbonyl group	-9.0
NCC(C=O)C[SiH3] + C → CC[SiH3] + NCCC=O	exchange of groups with methane	4.2
NCC(C=O)C[SiH3] + [H][H] → NCC(CO)C[SiH3]	hydrogenation of the C=O bond	-18.0
NCC(C=O)C[SiH3] + C#N → N#CC(O)C(CN)C[SiH3]	addition of hydrogen cyanide to the carbonyl group	-15.8
O=C1CCC(Br)N1 + ClCl → O=C1CCC(Cl)(Br)N1 + Cl	chlorination of a saturated carbon	-26.0
O=C1CCC(Br)N1 + ClCl → O=C1NC(Br)CC1Cl + Cl	chlorination of a saturated carbon	-24.1
O=C1CCC(Br)N1 → O=C1CC=CN1 + Br	loss of hydrogen bromide	17.6
O=C1CCC(Br)N1 + Cl → O=C1CCC(Cl)N1 + Br	exchange of bromine for chlorine	1.8